Computed vibrations (gas phase, harmonic)

COc1[nH]c(C(=O)O)c(C(F)(F)F)c1C(F)F, C8H6F5NO3:

Vibrational wavenumbers, cm⁻¹: 34, 49, 62, 80, 90, 129, 133, 139, 150, 173, 220, 244, 273, 280, 322, 358, 416, 427, 484, 529, 542, 547, 575, 589, 617, 628, 679, 682, 726, 755, 774, 791, 931, 1038, 1067, 1096, 1105, 1169, 1181, 1188, 1194, 1206, 1226, 1256, 1317, 1363, 1388, 1421, 1436, 1471, 1493, 1512, 1518, 1566, 1589, 1646, 1765, 3030, 3104, 3109, 3180, 3645, 3779
Zero-point energy: 392 kJ/mol
Entropy at 298.15 K (vibrations below 60 cm^-1 counted as 60): 534.6 J/(mol K)
Rotational constants (GHz): 0.516, 0.474, 0.271

COc1[nH]c(C)cc1Oc1cc(C(C)(C)CC(F)(F)F)nnc1Cl, C15H17ClF3N3O2:

Vibrational wavenumbers, cm⁻¹: 15, 20, 35, 37, 42, 47, 49, 100, 114, 149, 157, 165, 175, 190, 206, 232, 238, 245, 264, 280, 285, 298, 311, 335, 344, 354, 386, 394, 409, 418, 445, 456, 489, 506, 519, 542, 549, 582, 624, 644, 656, 671, 676, 704, 711, 756, 778, 784, 821, 843, 868, 902, 932, 962, 983, 998, 1000, 1017, 1038, 1064, 1067, 1089, 1107, 1148, 1152, 1168, 1172, 1177, 1184, 1223, 1239, 1242, 1264, 1267, 1285, 1294, 1339, 1345, 1399, 1401, 1414, 1419, 1424, 1432, 1436, 1474, 1479, 1491, 1495, 1501, 1504, 1511, 1512, 1516, 1524, 1528, 1581, 1606, 1614, 1685, 3034, 3034, 3038, 3040, 3071, 3093, 3109, 3116, 3120, 3128, 3132, 3136, 3139, 3169, 3229, 3254, 3676
Zero-point energy: 820 kJ/mol
Entropy at 298.15 K (vibrations below 60 cm^-1 counted as 60): 678.7 J/(mol K)
Rotational constants (GHz): 0.262, 0.158, 0.131

COc1[nH]c(C=O)c(Br)c1O, C6H6BrNO3:

Vibrational wavenumbers, cm⁻¹: 31, 102, 118, 121, 149, 178, 230, 247, 254, 296, 308, 369, 403, 448, 534, 556, 639, 675, 705, 768, 860, 1000, 1058, 1076, 1174, 1186, 1222, 1252, 1313, 1379, 1410, 1454, 1481, 1503, 1513, 1539, 1578, 1660, 1707, 2986, 3056, 3141, 3177, 3648, 3793
Zero-point energy: 313 kJ/mol
Entropy at 298.15 K (vibrations below 60 cm^-1 counted as 60): 447.2 J/(mol K)
Rotational constants (GHz): 0.986, 0.615, 0.380

COc1[nH]c(CN)c(C(C)C)c1C=O, C10H16N2O2:

Vibrational wavenumbers, cm⁻¹: 50, 58, 77, 102, 132, 164, 174, 183, 194, 203, 236, 243, 247, 265, 288, 322, 343, 389, 417, 449, 518, 545, 560, 621, 679, 685, 728, 742, 875, 898, 922, 934, 977, 999, 1019, 1029, 1059, 1098, 1145, 1149, 1177, 1181, 1196, 1209, 1237, 1271, 1313, 1346, 1358, 1376, 1398, 1416, 1419, 1426, 1460, 1477, 1489, 1507, 1510, 1511, 1514, 1519, 1526, 1538, 1595, 1646, 1659, 1718, 2946, 3020, 3023, 3028, 3031, 3035, 3062, 3093, 3101, 3104, 3133, 3136, 3171, 3501, 3591, 3649
Zero-point energy: 672 kJ/mol
Entropy at 298.15 K (vibrations below 60 cm^-1 counted as 60): 514.7 J/(mol K)
Rotational constants (GHz): 0.774, 0.609, 0.373

COc1[nH]ccc1N(C=O)C(=O)Nc1cc(P(C)C)ns1, C12H15N4O3PS:

Vibrational wavenumbers, cm⁻¹: 3, 21, 33, 46, 52, 59, 71, 102, 116, 130, 165, 178, 194, 200, 216, 225, 239, 247, 257, 270, 296, 306, 339, 384, 404, 421, 424, 450, 483, 528, 559, 614, 643, 659, 671, 691, 691, 702, 717, 724, 728, 750, 771, 817, 824, 835, 850, 882, 892, 911, 916, 936, 976, 994, 1042, 1062, 1094, 1105, 1132, 1185, 1186, 1219, 1239, 1264, 1290, 1303, 1311, 1326, 1355, 1364, 1410, 1426, 1435, 1462, 1470, 1474, 1474, 1484, 1505, 1523, 1527, 1539, 1542, 1603, 1663, 1737, 1768, 3031, 3036, 3042, 3054, 3123, 3124, 3127, 3129, 3136, 3165, 3221, 3258, 3288, 3457, 3686
Zero-point energy: 712 kJ/mol
Entropy at 298.15 K (vibrations below 60 cm^-1 counted as 60): 649.2 J/(mol K)
Rotational constants (GHz): 0.710, 0.106, 0.104